Reaction enthalpies from bond strengths (computed, isolated molecules, 298.15 K, bond dissociation enthalpies in kJ/mol, ±2 kJ/mol):

CC(C)(C)c1cc(S)ccn1 + hydrogen peroxide (OO) -> water (O) + CC(C)(C)c1cc(S)cc(O)n1; broken H-C in CC(C)(C)c1cc(S)ccn1 445, O-O in hydrogen peroxide (OO) 210; formed H-O in water (O) 496, C-O in CC(C)(C)c1cc(S)cc(O)n1 479; ΔH 655 - 975 = -320 kJ/mol